Conformers of CC(=O)NCC(=O)C(=O)CC1CC1 (calculated, isolated molecules, atoms numbered as in the SMILES, hydrogens last, from a machine-learned potential, ±0.1 kcal/mol)

conformer  shape                                                                                       energy above the lowest (kcal/mol)
1          C1-C2-N4-C5 -170°; C2-N4-C5-C6 67°; N4-C5-C6-O7 16°; C5-C6-C8-O9 -26°; C6-C8-C10-C11 -79°   0.00
2          C1-C2-N4-C5 -180°; C2-N4-C5-C6 179°; N4-C5-C6-O7 0°; C5-C6-C8-O9 8°; C6-C8-C10-C11 87°      0.11
3          C1-C2-N4-C5 -176°; C2-N4-C5-C6 59°; N4-C5-C6-O7 -148°; C5-C6-C8-O9 29°; C6-C8-C10-C11 72°   0.19
4          C1-C2-N4-C5 -172°; C2-N4-C5-C6 66°; N4-C5-C6-O7 -150°; C5-C6-C8-O9 29°; C6-C8-C10-C11 76°   0.41
5          C1-C2-N4-C5 169°; C2-N4-C5-C6 -68°; N4-C5-C6-O7 -15°; C5-C6-C8-O9 15°; C6-C8-C10-C11 -173°  0.82